**Computed electron affinities of radicals (isolated molecules, 298.15 K, ±2 kJ/mol)**

| radical | anion | electron affinity (kJ/mol) |
| --- | --- | --- |
| [NH]Cc1cccc(OCF)c1 | [NH-]Cc1cccc(OCF)c1 | 110 |
| [NH]c1cccc(OCBr)c1 | [NH-]c1cccc(OCBr)c1 | 184 |